Conformers of FC(F)(F)OCSSCc1ccncc1, calculated (gas phase, atoms numbered as in the SMILES, hydrogens last, ±0.4 kJ/mol):

| conformer | shape | energy above the lowest (kJ/mol) |
| --- | --- | --- |
| 1 | F1-C2-O5-C6 178°; C2-O5-C6-S7 172°; O5-C6-S7-S8 -76°; C6-S7-S8-C9 84°; S7-S8-C9-C10 55° | 0.0 |
| 2 | F1-C2-O5-C6 -62°; C2-O5-C6-S7 166°; O5-C6-S7-S8 -72°; C6-S7-S8-C9 -91°; S7-S8-C9-C10 61° | 0.0 |
| 3 | F1-C2-O5-C6 167°; C2-O5-C6-S7 83°; O5-C6-S7-S8 -94°; C6-S7-S8-C9 -89°; S7-S8-C9-C10 63° | 1.8 |
| 4 | F1-C2-O5-C6 59°; C2-O5-C6-S7 -88°; O5-C6-S7-S8 -92°; C6-S7-S8-C9 96°; S7-S8-C9-C10 -66° | 2.0 |